## Reaction energies (computed, isolated molecules, 298.15 K, machine-learned potential, ±4 kJ/mol)

reaction: type | ΔH (kJ/mol) | ΔG (kJ/mol)
- O=C(O)c1ccccc1Cc1ccccc1 + O[N+](=O)[O-] -> O=C(O)c1ccccc1Cc1ccccc1[N+](=O)[O-] + O: nitration of the aromatic ring with nitric acid | -120.2 | -112.0
- O=C(O)c1ccccc1Cc1ccccc1 + ClCl -> O=C(O)c1ccccc1C(Cl)c1ccccc1 + Cl: chlorination of a saturated carbon | -115.6 | -112.8